## Calculated reaction thermochemistry (gas phase, 298.15 K, machine-learned potential, ±0.5 kcal/mol)

reaction: type | heat of reaction (kcal/mol) | ΔG (kcal/mol)
- C=CC=C=CC + Cl -> CC=C=CCCCl: addition of hydrogen chloride to the C=C bond | -11.0 | -0.6
- C=CC=C=CC + C=C -> CC=C1C=CCCC1: Diels-Alder reaction with ethylene | -55.8 | -41.7
- C=CC=C=CC + BrBr -> C=CC(Br)C(Br)=CC: addition of bromine to the C=C bond | -35.3 | -23.9
- C=CC=C=CC + C=CC=C -> C=CC1CC=CCC1=CC: Diels-Alder reaction with 1,3-butadiene | -46.4 | -31.7